**Heats of reaction, computed (isolated molecules, 298.15 K, ±0.04 eV)**

reaction: reaction enthalpy (eV)
OCc1ccc2cc(Cc3ccccc3)oc2c1 + nitric acid (O[N+](=O)[O-]) = O=[N+]([O-])c1cc2cc(Cc3ccccc3)oc2cc1CO + water (O): -1.314
OCc1ccc2cc(Cc3ccccc3)oc2c1 + chlorine (ClCl) = OCc1ccc2cc(Cc3ccccc3Cl)oc2c1 + hydrogen chloride (Cl): -1.281
OCc1ccc2cc(Cc3ccccc3)oc2c1 + chlorine (ClCl) = OC(Cl)c1ccc2cc(Cc3ccccc3)oc2c1 + hydrogen chloride (Cl): -1.405
OCc1ccc2cc(Cc3ccccc3)oc2c1 = O=Cc1ccc2cc(Cc3ccccc3)oc2c1 + hydrogen ([H][H]): 0.555
OCc1ccc2cc(Cc3ccccc3)oc2c1 + methane (C) = methanol (CO) + Cc1ccc2cc(Cc3ccccc3)oc2c1: 0.214
OCc1ccc2cc(Cc3ccccc3)oc2c1 + chlorine (ClCl) = OCc1cc2oc(Cc3ccccc3)cc2cc1Cl + hydrogen chloride (Cl): -1.282
OCc1ccc2cc(Cc3ccccc3)oc2c1 + chlorine (ClCl) = OCc1ccc2cc(C(Cl)c3ccccc3)oc2c1 + hydrogen chloride (Cl): -1.162
OCc1ccc2cc(Cc3ccccc3)oc2c1 + nitric acid (O[N+](=O)[O-]) = O=[N+]([O-])c1cc(CO)cc2oc(Cc3ccccc3)cc12 + water (O): -1.322